**Dissociation curves of pyrrole (c1cc[nH]c1) and uracil (O=c1cc[nH]c(=O)[nH]1), C···H (computed, isolated molecules, molecules kept rigid in the shapes that they have in contact, zero with the same shapes far apart, ±0.4 kJ/mol)**

{"distance_angstrom": 1.85, "energy_kj_per_mol": -25}
{"distance_angstrom": 2.05, "energy_kj_per_mol": -42}
{"distance_angstrom": 2.25, "energy_kj_per_mol": -46}
{"distance_angstrom": 2.45, "energy_kj_per_mol": -43}
{"distance_angstrom": 2.65, "energy_kj_per_mol": -39}
{"distance_angstrom": 2.95, "energy_kj_per_mol": -31}
{"distance_angstrom": 3.25, "energy_kj_per_mol": -24}
{"distance_angstrom": 3.75, "energy_kj_per_mol": -16}
{"distance_angstrom": 4.25, "energy_kj_per_mol": -11}
{"distance_angstrom": 5.25, "energy_kj_per_mol": -5}
{"distance_angstrom": 6.25, "energy_kj_per_mol": -3}
{"distance_angstrom": 8.25, "energy_kj_per_mol": -1}